Conformers, computed (gas phase, atoms numbered as in the SMILES, hydrogens last, ±0.1 kcal/mol):

**C#CC[C@@H]1C[C@H]1/C=C\C(=O)OC**

conformer,shape,relative energy (kcal/mol)
1,C2-C3-C4-C5 -84°; C5-C6-C7-C8 -147°; C7-C8-C9-O10 -2°; C8-C9-O11-C12 180°,0.00
2,C2-C3-C4-C5 -85°; C5-C6-C7-C8 -150°; C7-C8-C9-O10 1°; C8-C9-O11-C12 -180°,0.01
3,C2-C3-C4-C5 33°; C5-C6-C7-C8 -146°; C7-C8-C9-O10 -1°; C8-C9-O11-C12 -180°,0.06
4,C2-C3-C4-C5 155°; C5-C6-C7-C8 -145°; C7-C8-C9-O10 0°; C8-C9-O11-C12 180°,0.24

**OB(O)[C@@H](O)[C@@H]1[C@@H](Cl)CC[C@@H](Cl)C[C@@H]1Cl**

conformer,shape,relative energy (kcal/mol)
1,H16-O1-B2-O3 1°; O1-B2-O3-H17 173°; O1-B2-C4-O5 -15°; B2-C4-O5-H19 6°; B2-C4-C6-C7 54°; hydrogen bond O5-H···O1 2.14 Å,0.00
2,H16-O1-B2-O3 172°; O1-B2-O3-H17 -175°; O1-B2-C4-O5 164°; B2-C4-O5-H19 -158°; B2-C4-C6-C7 57°; hydrogen bond O3-H···O5 2.18 Å,1.98
3,H16-O1-B2-O3 -7°; O1-B2-O3-H17 5°; O1-B2-C4-O5 178°; B2-C4-O5-H19 -2°; B2-C4-C6-C7 -78°; hydrogen bond O5-H···O3 2.13 Å,3.72
4,H16-O1-B2-O3 3°; O1-B2-O3-H17 -8°; O1-B2-C4-O5 -39°; B2-C4-O5-H19 33°; B2-C4-C6-C7 -175°; hydrogen bond O5-H···O1 2.23 Å,4.24
5,H16-O1-B2-O3 0°; O1-B2-O3-H17 0°; O1-B2-C4-O5 169°; B2-C4-O5-H19 38°; B2-C4-C6-C7 -141°,5.68

**OB(O)[C@@H](O)[C@@H]1[C@@H](Cl)CC[C@H](Cl)C[C@@H]1Cl**

conformer,shape,relative energy (kcal/mol)
1,H16-O1-B2-O3 -3°; O1-B2-O3-H17 -178°; O1-B2-C4-O5 178°; B2-C4-O5-H19 -152°; B2-C4-C6-C7 63°; hydrogen bond O3-H···O5 2.13 Å,0.00
2,H16-O1-B2-O3 2°; O1-B2-O3-H17 171°; O1-B2-C4-O5 -7°; B2-C4-O5-H19 4°; B2-C4-C6-C7 53°; hydrogen bond O5-H···O1 2.10 Å,0.43
3,H16-O1-B2-O3 172°; O1-B2-O3-H17 177°; O1-B2-C4-O5 167°; B2-C4-O5-H19 -83°; B2-C4-C6-C7 53°; hydrogen bond O3-H···O5 2.26 Å,3.07
4,H16-O1-B2-O3 -2°; O1-B2-O3-H17 1°; O1-B2-C4-O5 98°; B2-C4-O5-H19 66°; B2-C4-C6-C7 -152°,7.45

**OB(O)[C@@H](O)[C@H]1[C@H](Cl)CC[C@@H](Cl)C[C@H]1Cl**

conformer,shape,relative energy (kcal/mol)
1,H16-O1-B2-O3 180°; O1-B2-O3-H17 3°; O1-B2-C4-O5 110°; B2-C4-O5-H19 38°; B2-C4-C6-C7 70°; hydrogen bond O5-H···O3 2.30 Å,0.00
2,H16-O1-B2-O3 179°; O1-B2-O3-H17 0°; O1-B2-C4-O5 92°; B2-C4-O5-H19 -160°; B2-C4-C6-C7 87°,0.16
3,H16-O1-B2-O3 -176°; O1-B2-O3-H17 176°; O1-B2-C4-O5 -23°; B2-C4-O5-H19 -70°; B2-C4-C6-C7 45°; hydrogen bond O1-H···O5 2.29 Å,1.19
4,H16-O1-B2-O3 -11°; O1-B2-O3-H17 4°; O1-B2-C4-O5 143°; B2-C4-O5-H19 28°; B2-C4-C6-C7 40°; hydrogen bond O5-H···O3 2.19 Å,2.50

**OB(O)[C@@H](O)[C@H]1[C@H](Cl)CC[C@H](Cl)C[C@@H]1Cl**

conformer,shape,relative energy (kcal/mol)
1,H16-O1-B2-O3 0°; O1-B2-O3-H17 -177°; O1-B2-C4-O5 -166°; B2-C4-O5-H19 61°; B2-C4-C6-C7 161°,0.00
2,H16-O1-B2-O3 -3°; O1-B2-O3-H17 179°; O1-B2-C4-O5 -175°; B2-C4-O5-H19 -136°; B2-C4-C6-C7 159°; hydrogen bond O3-H···O5 2.21 Å,1.65
3,H16-O1-B2-O3 -4°; O1-B2-O3-H17 6°; O1-B2-C4-O5 -172°; B2-C4-O5-H19 -1°; B2-C4-C6-C7 165°; hydrogen bond O5-H···O3 2.20 Å,3.61
4,H16-O1-B2-O3 -4°; O1-B2-O3-H17 6°; O1-B2-C4-O5 -176°; B2-C4-O5-H19 -3°; B2-C4-C6-C7 160°; hydrogen bond O5-H···O3 2.16 Å,4.01
5,H16-O1-B2-O3 -9°; O1-B2-O3-H17 3°; O1-B2-C4-O5 145°; B2-C4-O5-H19 29°; B2-C4-C6-C7 49°; hydrogen bond O5-H···O3 2.21 Å,9.10

**CN(C)CCCl**

conformer,shape,relative energy (kcal/mol)
1,C1-N2-C4-C5 164°; N2-C4-C5-Cl6 -176°,0.00
2,C1-N2-C4-C5 65°; N2-C4-C5-Cl6 61°,0.78
3,C1-N2-C4-C5 64°; N2-C4-C5-Cl6 -180°,1.14
4,C1-N2-C4-C5 69°; N2-C4-C5-Cl6 -79°,2.07

16
CN(C)CCCl conformer 1, 0.00 kcal/mol
C 0.8187 1.4038 0.9285
N 0.5959 0.2099 0.1311
C 0.7156 -0.9685 0.9732
C -0.7033 0.2761 -0.5171
C -0.8122 -0.7391 -1.6371
Cl -2.3799 -0.5481 -2.4704
H 0.0851 1.5047 1.7432
H 1.8138 1.3663 1.3680
H 0.7541 2.2862 0.2953
H -0.0439 -0.9853 1.7705
H 1.7000 -0.9796 1.4369
H 0.6155 -1.8762 0.3829
H -0.8209 1.2697 -0.9491
H -1.5302 0.1280 0.1956
H -0.7793 -1.7628 -1.2794
H -0.0292 -0.5850 -2.3724

16
CN(C)CCCl conformer 2, 0.78 kcal/mol
C 0.2681 1.1677 0.9131
N 0.2788 0.4399 -0.3413
C 1.6356 0.3230 -0.8414
C -0.3093 -0.8766 -0.2088
C -1.7837 -0.8709 0.1288
Cl -2.7572 -0.0666 -1.1292
H 0.7910 0.6230 1.7164
H 0.7614 2.1274 0.7740
H -0.7524 1.3650 1.2334
H 2.2888 -0.2408 -0.1560
H 2.0606 1.3153 -0.9787
H 1.6284 -0.1843 -1.8045
H 0.1980 -1.4649 0.5792
H -0.1701 -1.4056 -1.1519
H -1.9924 -0.3594 1.0631
H -2.1459 -1.8921 0.2038

16
CN(C)CCCl conformer 3, 1.14 kcal/mol
C -1.5469 0.4610 0.4008
N -0.6687 -0.2143 -0.5341
C -0.4446 -1.5964 -0.1596
C 0.5532 0.5166 -0.8128
C 1.4896 0.6969 0.3781
Cl 2.9321 1.6200 -0.1270
H -1.6988 1.4901 0.0777
H -2.5140 -0.0404 0.4092
H -1.1695 0.4739 1.4338
H 0.0205 -1.7178 0.8294
H -1.3990 -2.1208 -0.1415
H 0.1937 -2.0752 -0.9009
H 1.0944 -0.0041 -1.6038
H 0.2859 1.5021 -1.1962
H 1.8472 -0.2524 0.7653
H 1.0249 1.2608 1.1815

16
CN(C)CCCl conformer 4, 2.07 kcal/mol
C 0.3471 -0.1576 1.6131
N -0.5223 -0.4829 0.4968
C -0.0328 -1.6304 -0.2367
C -0.8773 0.6341 -0.3534
C 0.2082 1.2640 -1.2222
Cl 1.2813 2.3733 -0.3138
H -0.0332 0.7223 2.1286
H 0.3486 -0.9949 2.3107
H 1.3836 0.0435 1.3157
H 0.9721 -1.4867 -0.6614
H 0.0153 -2.4881 0.4331
H -0.7192 -1.8695 -1.0485
H -1.6500 0.2791 -1.0417
H -1.3260 1.4120 0.2656
H -0.2449 1.8653 -2.0054
H 0.8495 0.5164 -1.6805